Enthalpies of homolysis, calculated (gas phase, 298.15 K, ±0.02 eV):

C#CCCCN=[N+]=[N-]:

bond: radicals formed; enthalpy of homolysis (eV)
- C-H: [C]#CCCCN=[N+]=[N-] + [H]; 5.775
- C-C: [C]#C + [CH2]CCN=[N+]=[N-]; 5.463
- C-H: C#CC[CH]CN=[N+]=[N-] + [H]; 4.415
- C-H: C#CCC[CH]N=[N+]=[N-] + [H]; 3.968
- C-H: C#C[CH]CCN=[N+]=[N-] + [H]; 3.909
- C-C: C#CC[CH2] + [CH2]N=[N+]=[N-]; 3.595
- C-C: C#C[CH2] + [CH2]CN=[N+]=[N-]; 3.475
- C-N: C#CCC[CH2] + [N]=[N+]=[N-]; 3.166

N#CC1CCCC(Br)C1:

- C-C: [C]#N + BrC1C[CH]CCC1; 5.181
- C-H: N#CC1[CH]CCC(Br)C1 + [H]; 4.346
- C-H: N#CC1C[CH]CC(Br)C1 + [H]; 4.326
- C-H: N#CC1CCC[C](Br)C1 + [H]; 4.244
- C-H: N#CC1[CH]C(Br)CCC1 + [H]; 4.242
- C-H: N#CC1CC[CH]C(Br)C1 + [H]; 4.180
- C-H: N#C[C]1CCCC(Br)C1 + [H]; 3.941
- C-Br: N#CC1C[CH]CCC1 + [Br]; 3.093

c1ccc2c3c(nnc2c1)CCNC3:

- C-H: [c]1cccc2c3c(nnc12)CCNC3 + [H]; 4.996
- C-H: [c]1ccc2c3c(nnc2c1)CCNC3 + [H]; 4.901
- C-H: [c]1ccc2nnc3c(c2c1)CNCC3 + [H]; 4.890
- C-H: [c]1cccc2nnc3c(c12)CNCC3 + [H]; 4.866
- N-H: c1ccc2c3c(nnc2c1)CC[N]C3 + [H]; 4.125
- C-H: [CH]1Cc2nnc3ccccc3c2CN1 + [H]; 4.010
- C-H: [CH]1CNCc2c1nnc1ccccc21 + [H]; 3.798
- C-H: [CH]1NCCc2nnc3ccccc3c21 + [H]; 3.218